**Calculated effects of one substituent (gas phase, 298.15 K, ±2 kJ/mol)**

Bond dissociation enthalpy

| substituent | molecule | product | bond dissociation enthalpy (kJ/mol) |
| --- | --- | --- | --- |
| methylsulfonyl | CC(=O)CC(N)CS(C)(=O)=O | CC(=O)C[C](N)CS(C)(=O)=O + [H] | 371.5 |
| acetoxy | CC(=O)CC(N)COC(C)=O | CC(=O)C[C](N)COC(C)=O + [H] | 372.1 |
| tert-butyl | CC(=O)CC(N)CC(C)(C)C | CC(=O)C[C](N)CC(C)(C)C + [H] | 372.5 |
| dimethylamino | CC(=O)CC(N)CN(C)C | CC(=O)C[C](N)CN(C)C + [H] | 376.7 |
| formyl | CC(=O)CC(N)CC=O | CC(=O)C[C](N)CC=O + [H] | 379.9 |
| vinyl | C=CCC(N)CC(C)=O | C=CC[C](N)CC(C)=O + [H] | 381.8 |
| ethyl | CCCC(N)CC(C)=O | CCC[C](N)CC(C)=O + [H] | 382.4 |
| methoxy | COCC(N)CC(C)=O | COC[C](N)CC(C)=O + [H] | 382.6 |

Deprotonation enthalpy

| substituent | molecule | product | deprotonation enthalpy (kJ/mol) |
| --- | --- | --- | --- |
| 2-hydroxyethyl | NC(CCO)C[N+](=O)[O-] | NC([CH-][N+](=O)[O-])CCO | 1434.4 |
| difluoromethyl | NC(C[N+](=O)[O-])C(F)F | NC([CH-][N+](=O)[O-])C(F)F | 1439.1 |
| chloromethyl | NC(CCl)C[N+](=O)[O-] | NC([CH-][N+](=O)[O-])CCl | 1448.7 |
| benzyl | NC(Cc1ccccc1)C[N+](=O)[O-] | NC([CH-][N+](=O)[O-])Cc1ccccc1 | 1456.2 |
| isopropyl | CC(C)C(N)C[N+](=O)[O-] | CC(C)C(N)[CH-][N+](=O)[O-] | 1466.5 |
| aminomethyl | NCC(N)C[N+](=O)[O-] | NCC(N)[CH-][N+](=O)[O-] | 1468.8 |
| 4-methylphenyl | Cc1ccc(C(N)C[N+](=O)[O-])cc1 | Cc1ccc(C(N)[CH-][N+](=O)[O-])cc1 | 1470.1 |
| H | NCC[N+](=O)[O-] | NC[CH-][N+](=O)[O-] | 1478.9 |

| substituent | molecule | product | deprotonation enthalpy (kJ/mol) |
| --- | --- | --- | --- |
| cyano | CCNCC#N | CC[N-]CC#N | 1569.0 |
| carbamoyl | CCNCC(N)=O | CC[N-]CC(N)=O | 1573.4 |
| trifluoromethyl | CCNCC(F)(F)F | CC[N-]CC(F)(F)F | 1582.2 |
| hydroxy | CCNCO | CC[N-]CO | 1593.4 |
| ethynyl | C#CCNCC | C#CC[N-]CC | 1613.5 |
| isopropyl | CCNCC(C)C | CC[N-]CC(C)C | 1623.3 |
| cyclopropyl | CCNCC1CC1 | CC[N-]CC1CC1 | 1629.6 |
| methyl | CCNCC | CC[N-]CC | 1632.9 |